Calculated enthalpies of isomers (gas phase, 298.15 K, from a machine-learned potential, ±0.3 kcal/mol)

C11H17N3O2S

isomer: enthalpy above the lowest of these (kcal/mol)
c1noc(OC[C@H]2CC[C@@H]3NCS[C@H]3CC2)n1: 3.1
c1noc(OC[C@@H]2CC[C@H]3NCS[C@H]3CC2)n1: 0.0
c1noc(OC[C@H]2CC[C@H]3NCS[C@H]3CC2)n1: 3.3
c1noc(OC[C@H]2CC[C@H]3NCS[C@@H]3CC2)n1: 0.7

C14H19BrN4O2

CN(c1ccnc(Br)c1[N+](=O)[O-])[C@H]1C[C@@H]2CCNC[C@H]2C1: 1.3
CN(c1ccnc(Br)c1[N+](=O)[O-])[C@H]1C[C@@H]2CCNC[C@@H]2C1: 0.0
CN(c1ccnc(Br)c1[N+](=O)[O-])[C@@H]1C[C@@H]2CCNC[C@@H]2C1: 1.8
CN(c1ccnc(Br)c1[N+](=O)[O-])[C@H]1C[C@H]2CCNC[C@@H]2C1: 1.4

C5H12S2

CS[C@H](C)CCS: 0.1
CSCC[C@H](C)S: 0.1
CSCCCSC: 3.9
CC(C)CSCS: 0.1
CSC[C@H](C)CS: 0.0
CSCCCCS: 2.2